**Electron affinities of radicals (calculated, gas phase, 298.15 K, ±0.5 kcal/mol)**

radical: anion | electron affinity (kcal/mol)
- [CH2]C(=O)NC1CCC(CO)C1: [CH2-]C(=O)NC1CCC(CO)C1 | 42.0
- CC(=O)[N]C1CCC(CO)C1: CC(=O)[N-]C1CCC(CO)C1 | 75.3
- [CH2]C(=O)NC1CCC(Cc2ccccc2)C1: [CH2-]C(=O)NC1CCC(Cc2ccccc2)C1 | 37.1
- CC(=O)[N]C1CCC(Cc2ccccc2)C1: CC(=O)[N-]C1CCC(Cc2ccccc2)C1 | 63.2
- [CH2]C(=O)NC1CCC(N(C)C)C1: [CH2-]C(=O)NC1CCC(N(C)C)C1 | 35.9
- CC(=O)[N]C1CCC(N(C)C)C1: CC(=O)[N-]C1CCC(N(C)C)C1 | 63.3
- [CH2]C(=O)NC1CCC(O)C1: [CH2-]C(=O)NC1CCC(O)C1 | 45.2
- CC(=O)[N]C1CCC(O)C1: CC(=O)[N-]C1CCC(O)C1 | 71.6
- CC(=O)NC1CCC([O])C1: CC(=O)NC1CCC([O-])C1 | 62.1
- [CH2]C(=O)OC1CCC(Br)C1: [CH2-]C(=O)OC1CCC(Br)C1 | 45.9
- [CH2]C(=O)OC1CCC(C#N)C1: [CH2-]C(=O)OC1CCC(C#N)C1 | 49.8
- CC(=O)OC1CC[C](C#N)C1: CC(=O)OC1CC[C-](C#N)C1 | 31.1